Electron affinities of radicals, computed (isolated molecules, 298.15 K, ±0.5 kcal/mol)

| radical | anion | electron affinity (kcal/mol) |
| --- | --- | --- |
| N#Cc1cc(C[O])no1 | N#Cc1cc(C[O-])no1 | 64.9 |